Bond strengths of COC(=O)c1cc([N+](=O)[O-])cc(C(F)(F)F)c1, calculated (isolated molecules, 298.15 K, machine-learned potential, ±0.03 eV)

| bond | radicals formed | bond dissociation enthalpy (eV) |
| --- | --- | --- |
| C-N | COC(=O)c1c[c]cc(C(F)(F)F)c1 + O=[N+][O-] | 3.104 |
| C-O | [CH3] + [O]C(=O)c1cc([N+](=O)[O-])cc(C(F)(F)F)c1 | 3.914 |
| C-H | [CH2]OC(=O)c1cc([N+](=O)[O-])cc(C(F)(F)F)c1 + [H] | 4.329 |
| C-O | C[O] + O=[C]c1cc([N+](=O)[O-])cc(C(F)(F)F)c1 | 4.445 |
| C-C | CO[C]=O + O=[N+]([O-])c1c[c]cc(C(F)(F)F)c1 | 4.671 |
| C-C | COC(=O)c1c[c]cc([N+](=O)[O-])c1 + F[C](F)F | 4.728 |
| C-H | COC(=O)c1[c]c(C(F)(F)F)cc([N+](=O)[O-])c1 + [H] | 5.033 |
| C-H | COC(=O)c1[c]c([N+](=O)[O-])cc(C(F)(F)F)c1 + [H] | 5.077 |
| C-H | COC(=O)c1cc([N+](=O)[O-])[c]c(C(F)(F)F)c1 + [H] | 5.091 |
| C-F | COC(=O)c1cc([C](F)F)cc([N+](=O)[O-])c1 + [F] | 5.133 |